Calculated enthalpies of homolysis (gas phase, 298.15 K, some bonds left out, from a machine-learned potential, ±2 kJ/mol):

**O=C(CS)c1cccc(O)c1**

| bond | radicals formed | enthalpy of homolysis (kJ/mol) |
| --- | --- | --- |
| C-H | O=C(CS)c1cc[c]c(O)c1 + [H] | 477.5 |
| C-H | O=C(CS)c1c[c]cc(O)c1 + [H] | 473.0 |
| C-H | O=C(CS)c1[c]c(O)ccc1 + [H] | 472.3 |
| C-H | O=C(CS)c1[c]ccc(O)c1 + [H] | 471.2 |
| C-O | O=C(CS)c1c[c]ccc1 + [OH] | 468.6 |
| C-C | O=[C]CS + Oc1c[c]ccc1 | 411.0 |
| O-H | [O]c1cccc(C(=O)CS)c1 + [H] | 372.4 |
| S-H | O=C(C[S])c1cccc(O)c1 + [H] | 366.3 |
| C-H | O=C([CH]S)c1cccc(O)c1 + [H] | 338.4 |
| C-C | O=[C]c1cccc(O)c1 + [CH2]S | 322.6 |
| C-S | [CH2]C(=O)c1cccc(O)c1 + [SH] | 284.2 |

**CC(C)(C)c1ccc2cccc(N)c2c1**

| bond | radicals formed | enthalpy of homolysis (kJ/mol) |
| --- | --- | --- |
| C-H | CC(C)(C)c1ccc2[c]ccc(N)c2c1 + [H] | 476.5 |
| C-H | CC(C)(C)c1ccc2cc[c]c(N)c2c1 + [H] | 473.9 |
| C-H | CC(C)(C)c1c[c]c2cccc(N)c2c1 + [H] | 471.5 |
| C-H | CC(C)(C)c1ccc2c[c]cc(N)c2c1 + [H] | 470.9 |
| C-H | CC(C)(C)c1[c]cc2cccc(N)c2c1 + [H] | 465.9 |
| C-H | CC(C)(C)c1[c]c2c(N)cccc2cc1 + [H] | 459.8 |
| C-N | CC(C)(C)c1ccc2ccc[c]c2c1 + [NH2] | 434.4 |
| C-H | [CH2]C(C)(C)c1ccc2cccc(N)c2c1 + [H] | 428.2 |
| C-C | C[C](C)C + Nc1cccc2cc[c]cc12 | 413.9 |
| N-H | CC(C)(C)c1ccc2cccc([NH])c2c1 + [H] | 361.9 |
| C-C | [CH3] + C[C](C)c1ccc2cccc(N)c2c1 | 314.4 |

**FC(F)(F)OC=CP**

| bond | radicals formed | enthalpy of homolysis (kJ/mol) |
| --- | --- | --- |
| C-F | [F] + F[C](F)OC=CP | 534.9 |
| C-H | FC(F)(F)O[C]=CP + [H] | 465.6 |
| C-O | [O]C(F)(F)F + [CH]=CP | 453.4 |
| C-H | FC(F)(F)OC=[C]P + [H] | 447.2 |
| C-P | [CH]=COC(F)(F)F + [PH2] | 357.8 |
| P-H | FC(F)(F)OC=C[PH] + [H] | 317.7 |
| C-O | F[C](F)F + [O]C=CP | 315.8 |

**CCC1CS1**

| bond | radicals formed | enthalpy of homolysis (kJ/mol) |
| --- | --- | --- |
| C-H | [CH2]CC1CS1 + [H] | 426.0 |
| C-H | CCC1[CH]S1 + [H] | 423.6 |
| C-H | CC[C]1CS1 + [H] | 419.3 |
| C-C | [CH2]C + [CH]1CS1 | 386.4 |

**CCc1ccc(N)cc1F**

| bond | radicals formed | enthalpy of homolysis (kJ/mol) |
| --- | --- | --- |
| C-F | CCc1[c]cc(N)cc1 + [F] | 530.8 |
| C-H | CCc1ccc(N)[c]c1F + [H] | 484.1 |
| C-H | CCc1c[c]c(N)cc1F + [H] | 476.6 |
| C-H | CCc1[c]cc(N)cc1F + [H] | 471.4 |
| C-C | [CH2]C + Nc1cc[c]c(F)c1 | 441.1 |
| C-N | CCc1cc[c]cc1F + [NH2] | 436.3 |
| C-H | [CH2]Cc1ccc(N)cc1F + [H] | 427.0 |
| N-H | CCc1ccc([NH])cc1F + [H] | 378.9 |
| C-H | C[CH]c1ccc(N)cc1F + [H] | 371.6 |
| C-C | [CH3] + [CH2]c1ccc(N)cc1F | 321.6 |